# Geometry, calculated (isolated molecules, Å, at the energy minimum)

18
C6H10BrN
H -0.489 1.818 1.099
N -1.553 -2.998 -0.439
C -0.839 -2.396 0.243
H -1.699 0.533 0.981
H 0.042 1.937 -2.015
Br 2.017 0.367 1.484
H -0.699 -0.232 -1.151
H -0.498 -1.140 1.876
H 1.387 0.796 -2.036
C 0.072 -1.612 1.079
C 0.808 -0.558 0.251
C -1.045 1.188 0.406
H 1.478 -1.048 -0.452
H -1.682 1.832 -0.199
H 1.302 2.038 -0.784
C 0.709 1.350 -1.386
H 0.789 -2.286 1.543
C -0.098 0.412 -0.499

Structure: CC(C)[C@@H](Br)CC#N

17
C5H10BrCl
H 1.867 0.342 2.282
C 1.639 0.090 1.252
H 1.811 -0.969 1.091
H 0.977 -1.593 -0.863
H -1.754 1.735 -0.488
H -0.366 -1.382 -1.975
H 0.462 0.802 -1.137
Br -0.901 -0.467 2.211
C 0.219 0.484 0.904
C -1.636 0.692 -0.785
H -2.361 0.098 -0.230
C -0.057 -1.257 -0.938
Cl 2.807 0.982 0.230
H -1.872 0.614 -1.845
C -0.218 0.200 -0.528
H -0.678 -1.906 -0.320
H 0.059 1.534 1.139

Structure: CC(C)[C@@H](Br)CCl

27
C11H14BrF
H -1.451 0.207 3.317
H 1.895 -1.026 -0.158
C 0.200 -1.575 2.025
C -0.920 1.411 -2.800
C -0.209 -1.061 -1.740
C 0.476 0.080 -1.327
H 0.636 2.207 -1.570
H 0.457 -2.154 1.140
F -2.571 0.340 -4.080
H 2.443 0.566 -0.642
H -1.774 -1.864 -3.001
C -0.054 -0.108 1.703
H 0.066 -2.026 -1.335
C 1.128 0.591 1.040
C -1.577 0.254 -3.181
H 1.011 -1.676 2.746
H -0.851 -0.057 0.952
H -1.209 2.358 -3.230
Br 2.697 0.627 2.228
H 0.891 1.647 0.914
H -0.721 1.695 2.712
H 0.219 0.602 3.729
C 1.574 0.005 -0.297
C -0.529 0.646 2.938
C 0.108 1.311 -1.871
H -0.696 -2.016 2.460
C -1.240 -0.985 -2.672

Structure: CC(C)[C@@H](Br)Cc1ccc(F)cc1

17
C5H11Br
C 1.665 0.403 0.886
C -1.192 -0.236 -1.684
C 0.456 -0.288 0.271
Br -0.716 2.265 -0.436
H -1.450 0.300 -2.594
H -0.164 -1.173 2.132
H -0.972 0.350 1.760
C -0.600 -0.579 1.330
H 1.368 1.333 1.369
H 0.746 0.690 -1.613
C -0.080 0.471 -0.940
H -0.860 -1.241 -1.954
H 2.415 0.639 0.131
H 2.127 -0.237 1.637
H 0.790 -1.245 -0.150
H -2.087 -0.320 -1.072
H -1.446 -1.133 0.927

Structure: CC(C)[C@@H](C)Br

21
C5H12BBrO2
H 0.530 -1.313 -0.608
H -2.143 1.097 0.484
H -2.582 -1.936 1.261
H 1.957 1.454 -3.225
Br 2.274 0.176 1.449
H 3.735 0.483 -0.569
H -2.319 0.410 2.099
O 3.378 0.759 -1.419
C -0.898 -0.635 0.850
C -1.917 -1.688 0.434
H -2.532 -1.322 -0.391
C -1.600 0.636 1.312
H -1.428 -2.605 0.106
O 1.365 1.324 -2.481
C 0.058 -0.373 -0.312
H 0.685 1.616 0.236
H -0.519 -0.024 -1.175
C 1.137 0.677 -0.079
H -0.315 -1.030 1.685
H -0.900 1.369 1.711
B 2.034 0.925 -1.366

Structure: CC(C)C[C@@H](Br)B(O)O

21
C6H12BrNO
H -1.324 -0.558 -1.319
Br 1.025 0.779 -2.306
C 2.042 1.430 0.362
C -0.473 -2.140 -0.159
H 1.993 2.823 -1.146
C -1.112 -0.761 -0.266
H -0.683 1.309 0.158
H -0.172 -2.345 0.871
C 1.183 0.418 -0.386
H -2.259 -0.916 1.563
H 1.703 -0.533 -0.329
H 0.407 -2.234 -0.795
C -0.193 0.338 0.259
C -2.427 -0.717 0.503
H 2.815 3.294 0.310
H -0.011 0.174 1.325
H -1.179 -2.912 -0.462
H -2.902 0.261 0.417
H -3.123 -1.466 0.128
N 2.239 2.643 -0.191
O 2.453 1.115 1.463

Structure: CC(C)C[C@@H](Br)C(N)=O